Interaction energies, calculated (isolated molecules, molecules kept rigid in the shapes that they have in contact, zero with the same shapes far apart, machine-learned potential, ±0.1 kcal/mol)

**C#CCN=C and hydrogen chloride (Cl), N···H**

{"distance_angstrom": 1.40, "energy_kcal_per_mol": -3.4}
{"distance_angstrom": 1.60, "energy_kcal_per_mol": -7.8}
{"distance_angstrom": 1.80, "energy_kcal_per_mol": -8.7}
{"distance_angstrom": 2.00, "energy_kcal_per_mol": -8.2}
{"distance_angstrom": 2.20, "energy_kcal_per_mol": -7.1}
{"distance_angstrom": 2.50, "energy_kcal_per_mol": -5.4}
{"distance_angstrom": 2.80, "energy_kcal_per_mol": -4.0}
{"distance_angstrom": 3.30, "energy_kcal_per_mol": -2.4}
{"distance_angstrom": 3.80, "energy_kcal_per_mol": -1.5}
{"distance_angstrom": 4.80, "energy_kcal_per_mol": -0.7}
{"distance_angstrom": 5.80, "energy_kcal_per_mol": -0.4}
{"distance_angstrom": 7.80, "energy_kcal_per_mol": -0.1}

**C#CC=C=CN and benzonitrile (N#Cc1ccccc1), C···C**

{"distance_angstrom": 3.03, "energy_kcal_per_mol": -3.2}
{"distance_angstrom": 3.23, "energy_kcal_per_mol": -5.1}
{"distance_angstrom": 3.43, "energy_kcal_per_mol": -5.6}
{"distance_angstrom": 3.63, "energy_kcal_per_mol": -5.3}
{"distance_angstrom": 3.83, "energy_kcal_per_mol": -4.7}
{"distance_angstrom": 4.13, "energy_kcal_per_mol": -3.7}
{"distance_angstrom": 4.43, "energy_kcal_per_mol": -2.8}
{"distance_angstrom": 4.93, "energy_kcal_per_mol": -1.7}
{"distance_angstrom": 5.43, "energy_kcal_per_mol": -1.0}
{"distance_angstrom": 6.43, "energy_kcal_per_mol": -0.3}
{"distance_angstrom": 7.43, "energy_kcal_per_mol": -0.1}
{"distance_angstrom": 9.43, "energy_kcal_per_mol": 0.0}

**BrCC1CC1 and ethanol (CCO), Br···H**

{"distance_angstrom": 2.21, "energy_kcal_per_mol": -2.8}
{"distance_angstrom": 2.41, "energy_kcal_per_mol": -4.3}
{"distance_angstrom": 2.61, "energy_kcal_per_mol": -4.7}
{"distance_angstrom": 2.81, "energy_kcal_per_mol": -4.5}
{"distance_angstrom": 3.01, "energy_kcal_per_mol": -4.0}
{"distance_angstrom": 3.31, "energy_kcal_per_mol": -3.3}
{"distance_angstrom": 3.61, "energy_kcal_per_mol": -2.6}
{"distance_angstrom": 4.11, "energy_kcal_per_mol": -1.7}
{"distance_angstrom": 4.61, "energy_kcal_per_mol": -1.1}
{"distance_angstrom": 5.61, "energy_kcal_per_mol": -0.5}
{"distance_angstrom": 6.61, "energy_kcal_per_mol": -0.2}
{"distance_angstrom": 8.61, "energy_kcal_per_mol": -0.1}